# Geometry of COC(=O)CC(=O)NC[Si](C)(C)C, C8H17NO3Si (computed, gas phase, Å, at the energy minimum)

30
C8H17NO3Si
C -0.2848 -3.1609 3.2958
O 0.7938 -2.2590 3.0104
C 0.9519 -1.9698 1.7174
O 0.2371 -2.4179 0.8494
C 2.1300 -1.0589 1.5008
C 1.9600 0.0426 0.4571
O 2.4894 1.1286 0.6338
N 1.2599 -0.2902 -0.6429
C 0.9537 0.6897 -1.6788
Si -0.7825 1.4027 -1.4626
C -2.0008 -0.0127 -1.5411
C -1.1085 2.6236 -2.8372
C -0.8774 2.2323 0.2039
H -0.2628 -3.3049 4.3691
H -0.1344 -4.1021 2.7747
H -1.2298 -2.7251 2.9840
H 2.4155 -0.5862 2.4340
H 2.9617 -1.6904 1.1797
H 0.7566 -1.1641 -0.6121
H 1.0737 0.2192 -2.6570
H 1.7006 1.4799 -1.6024
H -3.0222 0.3424 -1.3963
H -1.9602 -0.5205 -2.5061
H -1.7959 -0.7523 -0.7644
H -2.1090 3.0498 -2.7499
H -0.3936 3.4469 -2.8099
H -1.0356 2.1478 -3.8160
H -1.8651 2.6655 0.3698
H -0.1347 3.0255 0.2903
H -0.6867 1.5185 1.0065

Rotational constants (GHz): 1.118, 0.366, 0.320